Computed bonds broken and formed (isolated molecules, 298.15 K, bond dissociation enthalpies in kcal/mol, ±0.6 kcal/mol)

COP(=O)(CC=CCN)OC + OO -> NCC=CO + COP(=O)(CO)OC; broken C-C in COP(=O)(CC=CCN)OC 102.3, O-O in OO 50.1; formed C-O in NCC=CO 113.6, C-O in COP(=O)(CO)OC 90.4; ΔH 152.4 - 204.0 = -51.6 kcal/mol